# Computed bonds broken and formed (gas phase, 298.15 K, bond dissociation enthalpies in kJ/mol, ±3 kJ/mol)

Nc1ccc(BCOC(F)(F)F)cc1 + chlorine, ClCl -> Nc1ccc(BCOC(F)(F)F)c(Cl)c1 + hydrogen chloride, Cl; broken C-H in Nc1ccc(BCOC(F)(F)F)cc1 468.4, Cl-Cl in chlorine, ClCl 242.0; formed C-Cl in Nc1ccc(BCOC(F)(F)F)c(Cl)c1 392.6, H-Cl in hydrogen chloride, Cl 431.1; ΔH 710.4 - 823.7 = -113.3 kJ/mol